Bond dissociation enthalpy by substituent (computed, gas phase, 298.15 K, ±2 kJ/mol):

| substituent | molecule | product | bond dissociation enthalpy (kJ/mol) |
| --- | --- | --- | --- |
| 2-furyl | C=COC(C=C)c1ccco1 | C=CO[C](C=C)c1ccco1 + [H] | 312 |
| propynyl | C=COC(C#CC)C=C | C=CO[C](C#CC)C=C + [H] | 319 |
| phenyl | C=COC(C=C)c1ccccc1 | C=CO[C](C=C)c1ccccc1 + [H] | 323 |
| carbamoyl | C=COC(C=C)C(N)=O | C=CO[C](C=C)C(N)=O + [H] | 336 |
| methylthio | C=COC(C=C)SC | C=CO[C](C=C)SC + [H] | 340 |
| methyl | C=COC(C)C=C | C=CO[C](C)C=C + [H] | 347 |
| 2-oxopropyl | C=COC(C=C)CC(C)=O | C=CO[C](C=C)CC(C)=O + [H] | 349 |
| methoxy | C=COC(C=C)OC | C=CO[C](C=C)OC + [H] | 356 |
| trifluoromethyl | C=COC(C=C)C(F)(F)F | C=CO[C](C=C)C(F)(F)F + [H] | 358 |
| bromo | C=COC(Br)C=C | C=CO[C](Br)C=C + [H] | 361 |
| trifluoromethoxy | C=COC(C=C)OC(F)(F)F | C=CO[C](C=C)OC(F)(F)F + [H] | 364 |
| fluoro | C=COC(F)C=C | C=CO[C](F)C=C + [H] | 370 |

| substituent | molecule | product | bond dissociation enthalpy (kJ/mol) |
| --- | --- | --- | --- |
| 2-furyl | COP(OC)OCc1ccco1 | COP([O])OC + [CH2]c1ccco1 | 177 |
| vinyl | C=CCOP(OC)OC | [CH2]C=C + COP([O])OC | 183 |
| isopropenyl | C=C(C)COP(OC)OC | [CH2]C(=C)C + COP([O])OC | 190 |
| 4-cyanophenyl | COP(OC)OCc1ccc(C#N)cc1 | COP([O])OC + [CH2]c1ccc(C#N)cc1 | 191 |
| 4-nitrophenyl | COP(OC)OCc1ccc([N+](=O)[O-])cc1 | COP([O])OC + [CH2]c1ccc([N+](=O)[O-])cc1 | 191 |
| cyano | COP(OC)OCC#N | COP([O])OC + [CH2]C#N | 201 |
| silyl | COP(OC)OC[SiH3] | COP([O])OC + [CH2][SiH3] | 217 |
| carboxy | COP(OC)OCC(=O)O | COP([O])OC + [CH2]C(=O)O | 222 |
| dihydroxyboryl | COP(OC)OCB(O)O | COP([O])OC + [CH2]B(O)O | 223 |
| oxiranyl | COP(OC)OCC1CO1 | COP([O])OC + [CH2]C1CO1 | 237 |
| 2-hydroxyethyl | COP(OC)OCCCO | COP([O])OC + [CH2]CCO | 254 |
| hydroxy | COP(OC)OCO | COP([O])OC + [CH2]O | 261 |

| substituent | molecule | product | bond dissociation enthalpy (kJ/mol) |
| --- | --- | --- | --- |
| isopropyl | C=Cc1ccc2cc(C(C)C)oc2c1 | C=Cc1[c]cc2cc(C(C)C)oc2c1 + [H] | 471 |
| acetamido | C=Cc1ccc2cc(NC(C)=O)oc2c1 | C=Cc1[c]cc2cc(NC(C)=O)oc2c1 + [H] | 471 |
| acetoxy | C=Cc1ccc2cc(OC(C)=O)oc2c1 | C=Cc1[c]cc2cc(OC(C)=O)oc2c1 + [H] | 471 |
| amino | C=Cc1ccc2cc(N)oc2c1 | C=Cc1[c]cc2cc(N)oc2c1 + [H] | 471 |
| vinyl | C=Cc1ccc2cc(C=C)oc2c1 | C=Cc1[c]cc2cc(C=C)oc2c1 + [H] | 471 |
| hydroxy | C=Cc1ccc2cc(O)oc2c1 | C=Cc1[c]cc2cc(O)oc2c1 + [H] | 471 |
| H | C=Cc1ccc2ccoc2c1 | C=Cc1[c]cc2ccoc2c1 + [H] | 471 |
| hydroxymethyl | C=Cc1ccc2cc(CO)oc2c1 | C=Cc1[c]cc2cc(CO)oc2c1 + [H] | 471 |
| chloro | C=Cc1ccc2cc(Cl)oc2c1 | C=Cc1[c]cc2cc(Cl)oc2c1 + [H] | 471 |
| formyl | C=Cc1ccc2cc(C=O)oc2c1 | C=Cc1[c]cc2cc(C=O)oc2c1 + [H] | 472 |
| carboxy | C=Cc1ccc2cc(C(=O)O)oc2c1 | C=Cc1[c]cc2cc(C(=O)O)oc2c1 + [H] | 472 |
| trifluoromethyl | C=Cc1ccc2cc(C(F)(F)F)oc2c1 | C=Cc1[c]cc2cc(C(F)(F)F)oc2c1 + [H] | 472 |